Conformers of CC(C)(Cl)CCc1ccccc1, computed (isolated molecules, atoms numbered as in the SMILES, hydrogens last, ±0.1 kcal/mol)

conformer: shape | ΔE (kcal/mol)
1: C1-C2-C5-C6 -54°; C2-C5-C6-C7 -176°; C5-C6-C7-C8 -91° | 0.00
2: C1-C2-C5-C6 63°; C2-C5-C6-C7 -180°; C5-C6-C7-C8 90° | 0.75
3: C1-C2-C5-C6 170°; C2-C5-C6-C7 69°; C5-C6-C7-C8 61° | 1.10
4: C1-C2-C5-C6 73°; C2-C5-C6-C7 -68°; C5-C6-C7-C8 -58° | 1.47